# Vibrations, computed (isolated molecules, harmonic)

## c1ccc(-c2ncccc2C2CC2)cc1, C14H13N

Frequencies (harmonic, cm-1): 35, 54, 80, 102, 143, 216, 254, 291, 312, 368, 413, 424, 506, 548, 567, 581, 625, 630, 709, 711, 760, 786, 805, 807, 817, 846, 863, 916, 934, 940, 957, 992, 993, 1006, 1017, 1038, 1050, 1059, 1066, 1080, 1094, 1105, 1131, 1145, 1172, 1184, 1199, 1206, 1233, 1262, 1298, 1316, 1328, 1355, 1402, 1470, 1472, 1476, 1495, 1521, 1536, 1608, 1627, 1636, 1653, 3138, 3155, 3173, 3180, 3181, 3188, 3192, 3197, 3203, 3210, 3210, 3228, 3246
Zero-point energy: 608 kJ/mol
Entropy at 298.15 K (vibrations below 60 cm^-1 counted as 60): 455.9 J/(mol K)
Rotational constants (GHz): 0.936, 0.497, 0.349

## c1cnc(C2CC2)c(C2CCC2)c1, C12H15N

Frequencies (harmonic, cm-1): 36, 75, 90, 135, 151, 204, 226, 298, 320, 363, 432, 497, 544, 580, 596, 647, 728, 784, 789, 793, 809, 812, 838, 904, 918, 925, 936, 942, 961, 964, 992, 1022, 1041, 1054, 1069, 1088, 1106, 1118, 1130, 1139, 1183, 1201, 1213, 1221, 1243, 1256, 1261, 1266, 1280, 1284, 1289, 1314, 1366, 1409, 1458, 1482, 1483, 1486, 1492, 1507, 1518, 1617, 1636, 3036, 3060, 3063, 3070, 3118, 3122, 3136, 3146, 3151, 3170, 3190, 3210, 3214, 3240, 3253
Zero-point energy: 638 kJ/mol
Entropy at 298.15 K (vibrations below 60 cm^-1 counted as 60): 439.8 J/(mol K)
Rotational constants (GHz): 1.096, 0.687, 0.453

## c1cnc([C@H]2CO2)c(-c2ccncc2)c1, C12H10N2O

Frequencies (harmonic, cm-1): 55, 64, 85, 102, 142, 210, 263, 287, 308, 376, 388, 444, 512, 562, 583, 614, 625, 677, 724, 762, 790, 812, 823, 847, 857, 897, 921, 970, 986, 1002, 1006, 1008, 1011, 1037, 1092, 1095, 1107, 1110, 1134, 1158, 1177, 1204, 1244, 1246, 1258, 1284, 1306, 1331, 1360, 1421, 1442, 1487, 1488, 1527, 1536, 1591, 1618, 1633, 1648, 3125, 3151, 3172, 3177, 3178, 3187, 3194, 3202, 3212, 3234
Zero-point energy: 515 kJ/mol
Entropy at 298.15 K (vibrations below 60 cm^-1 counted as 60): 451.0 J/(mol K)
Rotational constants (GHz): 0.983, 0.493, 0.350

## c1coc(-c2cccnc2-c2ccncc2)c1, C14H10N2O

Frequencies (harmonic, cm-1): 36, 50, 73, 100, 111, 152, 236, 274, 284, 332, 386, 394, 444, 516, 547, 586, 606, 626, 673, 678, 693, 751, 757, 786, 794, 817, 836, 847, 887, 889, 901, 920, 967, 981, 1001, 1002, 1008, 1026, 1048, 1058, 1090, 1102, 1107, 1108, 1145, 1191, 1223, 1240, 1249, 1264, 1267, 1307, 1330, 1356, 1412, 1439, 1471, 1477, 1534, 1540, 1595, 1609, 1618, 1644, 1649, 3173, 3175, 3179, 3201, 3202, 3208, 3216, 3261, 3271, 3292
Zero-point energy: 546 kJ/mol
Entropy at 298.15 K (vibrations below 60 cm^-1 counted as 60): 472.8 J/(mol K)
Rotational constants (GHz): 0.621, 0.464, 0.286

## c1csc(-c2ncccc2-c2ccncc2)c1, C14H10N2S

Frequencies (harmonic, cm-1): 31, 48, 71, 95, 109, 147, 229, 247, 268, 328, 373, 384, 424, 479, 525, 556, 584, 605, 624, 634, 676, 695, 719, 761, 766, 787, 789, 810, 844, 858, 874, 888, 923, 969, 982, 993, 999, 1004, 1007, 1032, 1078, 1090, 1094, 1103, 1104, 1135, 1228, 1240, 1241, 1252, 1274, 1301, 1328, 1354, 1393, 1437, 1453, 1479, 1482, 1534, 1572, 1590, 1609, 1627, 1648, 3171, 3176, 3177, 3184, 3193, 3199, 3213, 3217, 3232, 3251
Zero-point energy: 537 kJ/mol
Entropy at 298.15 K (vibrations below 60 cm^-1 counted as 60): 481.8 J/(mol K)
Rotational constants (GHz): 0.579, 0.401, 0.255